Calculated vibrations of O=C[C@@H](F)CC(F)(F)F, C4H4F4O (gas phase, harmonic)

Harmonic vibrations (cm^-1): 36, 90, 93, 155, 208, 302, 369, 426, 461, 541, 560, 569, 684, 834, 887, 907, 1040, 1069, 1146, 1183, 1198, 1286, 1315, 1325, 1356, 1409, 1438, 1472, 1792, 2974, 3059, 3088, 3148
Zero-point energy: 52.1 kcal/mol
Entropy at 298.15 K (vibrations below 60 cm^-1 counted as 60): 391.1 J/(mol K)
Rotational constants (GHz): 2.757, 0.997, 0.855